**Enthalpies of isomers, computed (isolated molecules, 298.15 K)**

C5H8O6S (±0.5 kcal/mol)

isomer	enthalpy above the lowest of these (kcal/mol)
C[S@](=O)COC(=O)OCC(=O)O	26.1
CS(=O)(=O)CC(=O)OCC(=O)O	11.8
CS(=O)(=O)[C@H](CC(=O)O)C(=O)O	0.0

C8H20N4O2S (±0.2 kcal/mol)

isomer	enthalpy above the lowest of these (kcal/mol)
CO[C@]1(N)C[C@@]1(NN)N(C)COCSC	2.2
CO[C@]1(N)C[C@]1(NN)N(C)COCSC	0.0

C7H13BO3 (±0.2 kcal/mol)

isomer	enthalpy above the lowest of these (kcal/mol)
C=C[C@H](CC)O/C=C/B(O)O	1.7
C=C[C@H](CC)O/C=C\B(O)O	0.0

C11H17NO4 (±0.3 kcal/mol)

isomer	enthalpy above the lowest of these (kcal/mol)
COC(=O)[C@H]1C[C@H](C2CC2)CC[C@H]1[N+](=O)[O-]	2.1
COC(=O)[C@H]1C[C@@H](C2CC2)CC[C@H]1[N+](=O)[O-]	1.5
COC(=O)[C@H]1C[C@H](C2CC2)CC[C@@H]1[N+](=O)[O-]	1.2
COC(=O)[C@H]1C[C@@H](C2CC2)CC[C@@H]1[N+](=O)[O-]	0.0